Geometry (computed, isolated molecules, Å, at the energy minimum)

CC(=O)N/C(=C\c1nnc[nH]1)c1ncc(/C=N/O)nn1, C10H10N8O2:

Rotational constants (GHz): 0.752, 0.154, 0.133

30
C10H10N8O2
H 1.05 -3.84 -1.28
C -0.39 0.53 2.72
N 1.76 -0.78 -3.25
C -0.31 0.50 0.48
C 2.01 0.43 -5.02
H 1.01 2.13 -4.21
H -0.05 0.19 3.69
O -2.47 2.41 5.90
N 0.16 0.02 1.65
C -2.05 2.12 3.77
O -1.12 -2.14 0.40
N 0.66 -1.36 -0.78
N -1.75 2.00 1.43
H 2.27 0.78 -6.00
H -0.31 -4.47 -0.31
H -2.80 2.88 3.59
C 0.49 -3.74 -0.35
H 1.17 -3.92 0.48
C -0.10 -2.36 -0.20
H 1.30 -1.62 -1.53
N -1.21 1.47 0.34
C 1.21 0.39 -3.00
C 0.29 -0.03 -0.76
H 0.28 1.85 -1.67
N -1.74 1.73 4.95
N 1.35 1.19 -4.10
H -2.16 2.04 6.73
N 2.27 -0.75 -4.53
C 0.56 0.81 -1.78
C -1.38 1.52 2.62

CC(=O)N/C(=C\c1nnc[nH]1)c1ncc(/C=N\O)nn1, C10H10N8O2:

Rotational constants (GHz): 0.728, 0.165, 0.141

30
C10H10N8O2
H -3.62 -1.62 0.60
C 0.27 0.72 -0.36
N -0.81 -1.32 0.48
C 0.36 -0.60 0.30
C 0.21 3.05 -1.54
C 1.71 -2.22 1.56
C -1.81 -1.38 -0.47
H -0.75 -2.07 1.16
C -2.98 -2.22 -0.05
N 1.37 -4.08 2.65
N 0.77 -3.05 1.96
H 2.40 -0.35 0.68
N -0.48 5.29 -2.43
N 1.32 1.09 -1.10
H -2.16 5.91 -1.95
N 1.29 2.27 -1.69
H -1.71 3.27 -0.54
H 1.25 4.42 -2.84
C -0.85 2.64 -0.71
O -1.67 5.11 -1.73
O -1.74 -0.78 -1.53
N -0.82 1.47 -0.11
C 0.33 4.30 -2.30
H -3.55 -2.49 -0.94
C 2.65 -3.84 2.66
H -2.67 -3.11 0.49
N 2.92 -2.69 1.99
H 3.40 -4.46 3.12
C 1.54 -1.00 0.81
H 3.82 -2.27 1.82

CC(=O)N/C(=N\C#Cc1cc(F)n[nH]1)c1ccccc1, C14H11FN4O:

Rotational constants (GHz): 0.788, 0.128, 0.113

31
C14H11FN4O
N 1.89 2.41 -4.07
F 5.06 1.62 -4.81
O -0.16 -2.54 1.65
N -0.93 0.80 -0.58
N 0.45 -0.51 0.78
C -4.33 -0.29 1.63
C -1.77 -0.34 2.72
H 2.31 -3.09 1.76
C -0.79 0.03 0.46
C 0.11 1.00 -1.38
C 0.71 -1.78 1.29
C -2.88 -0.47 3.54
C -1.94 -0.18 1.35
N 2.98 2.56 -4.84
H 1.21 -0.09 0.27
C 3.36 1.04 -3.18
H 2.61 -2.06 0.34
C 2.06 1.52 -3.06
H -5.02 -0.56 3.64
C 3.85 1.73 -4.30
H -5.33 -0.28 1.20
H 1.06 2.94 -4.27
H 3.85 0.32 -2.57
H -0.78 -0.36 3.14
C -4.16 -0.45 3.00
C 1.03 1.22 -2.14
H -2.75 -0.59 4.61
C 2.18 -2.09 1.34
H -3.34 -0.01 -0.26
C -3.23 -0.15 0.80
H 2.70 -1.36 1.95

CC(=O)N/C(=N/C1(C)CC1)c1cc(B(O)O)ccn1, C12H16BN3O3:

Rotational constants (GHz): 0.446, 0.291, 0.211

35
C12H16BN3O3
N 1.13 1.36 1.31
N -1.03 0.91 1.83
C -0.11 -2.34 -1.90
H 3.07 0.67 -1.46
C -2.96 0.63 3.25
H -0.11 -3.11 -2.65
H -3.30 1.62 2.95
O -2.13 -1.09 1.80
H -1.78 0.38 -0.78
C -2.02 0.04 2.23
H -2.88 -2.16 -4.61
O -3.43 -0.68 -2.82
H 1.38 1.33 -1.45
C 2.33 1.26 -0.95
H -3.50 -0.20 -2.00
C -1.04 -0.41 -0.88
C 0.00 -0.45 0.05
C 0.12 0.61 1.08
H 3.84 2.72 -0.16
H -0.91 1.76 2.37
H 1.65 -3.07 -0.91
H 2.11 3.32 -0.14
C 0.88 -2.32 -0.92
H -2.44 0.73 4.21
O -2.12 -2.19 -4.03
H 3.07 -0.60 1.36
C 2.35 1.24 0.55
H 3.57 0.84 2.26
N 0.95 -1.39 0.03
C -1.12 -1.37 -1.88
H -3.81 -0.04 3.37
B -2.27 -1.40 -2.94
C 3.40 0.43 1.27
C 2.79 2.48 -0.17
H 4.33 0.46 0.71

CC(=O)N/C(=N/[C@]1([Si](C)(C)C)CCCN1)n1ccnn1, C12H22N6OSi:

Rotational constants (GHz): 0.379, 0.277, 0.218

42
C12H22N6OSi
H -2.02 -2.43 2.38
H -3.55 -2.24 -0.25
H -3.23 -0.94 -1.40
C 0.45 2.61 0.07
C 1.58 -0.54 -0.28
H -0.92 -1.16 2.89
H 0.77 -0.67 -3.11
N 2.33 0.06 0.78
C -1.27 -1.72 2.02
H 0.16 -2.18 -2.49
H -4.12 -0.06 1.89
H 3.37 -1.46 -0.66
N 0.36 -0.42 -0.55
C 2.04 0.15 2.10
O 3.19 -2.60 -2.71
C -2.78 -1.58 -0.64
H 0.12 3.57 0.46
H 1.11 -2.18 -4.00
N 4.05 0.98 1.66
H -2.07 1.79 -1.00
C -0.02 2.37 -1.38
H 1.54 2.58 0.15
H -0.93 1.90 1.40
C -1.12 1.32 -1.25
N 2.43 -1.37 -1.01
C 2.27 -1.94 -2.27
H -0.37 3.29 -1.85
H -2.03 -2.20 -1.14
H -2.87 1.07 2.38
Si -2.01 -0.59 0.73
H -1.25 0.71 -2.14
H -3.68 1.26 0.82
H 3.34 1.00 3.67
C 0.99 -1.73 -3.02
N 3.57 0.56 0.54
N -0.14 1.52 0.89
H -0.44 -2.29 1.62
C 3.14 0.74 2.65
C -0.64 0.50 -0.03
C -3.28 0.53 1.52
H 1.11 -0.19 2.51
H 0.80 1.99 -1.98